Relaxed molecules: calculated positions (Å); atoms in no particular order

22
C7H14S
H -2.061 0.061 -0.549
H -0.736 1.048 0.021
C -0.979 0.206 -0.631
S 1.073 0.948 -2.414
H 1.362 -2.343 1.676
H 0.490 3.200 -1.785
H -1.266 1.405 -2.411
H -0.887 -0.282 -2.732
C 0.168 -0.607 2.381
H 0.928 0.091 2.061
C 1.235 2.471 -1.467
H -0.362 -0.325 3.278
H 0.816 -0.905 -0.242
H -0.533 -1.892 -0.765
H 2.226 2.866 -1.674
C 0.429 -2.073 2.148
H 1.145 2.294 -0.398
C -0.263 -1.041 -0.133
H -1.618 -1.562 1.519
C -0.661 0.561 -2.078
C -0.579 -1.346 1.306
H 0.073 -2.773 2.887

Bonds of each atom but hydrogen, with their lengths:
C3: H1 1.095, H2 1.092, C18 1.522, C20 1.523
S4: C11 1.801, C20 1.808
C9: H10 1.080, H12 1.079, C16 1.507, C21 1.503
C11: S4 1.801, H6 1.090, H15 1.087, H17 1.087
C16: H5 1.080, C9 1.507, C21 1.501, H22 1.078
C18: C3 1.522, H13 1.093, H14 1.094, C21 1.505
C20: C3 1.523, S4 1.808, H7 1.091, H8 1.091
C21: C9 1.503, C16 1.501, C18 1.505, H19 1.082

SMILES: CSCCCC1CC1

Atoms in the order of the SMILES: C11, S4, C20, C3, C18, C21, C16, C9

26
C9H11NO4Si
H 1.593 -0.941 0.764
C 1.280 2.915 0.502
C -0.534 -0.673 0.596
H 0.150 1.693 -0.932
C 1.118 2.123 -0.712
N -0.302 -3.629 -2.440
H -1.976 0.324 2.621
H 1.717 -2.688 -1.000
H 2.059 3.670 0.531
O 0.801 -4.086 -2.703
O 1.760 1.572 0.453
O -1.342 -3.959 -2.990
H 0.544 3.193 2.473
H -2.646 -0.671 0.164
H 0.433 0.518 2.887
H 1.782 2.292 -1.549
C -1.683 -1.095 -0.087
C -0.383 -2.606 -1.387
H -0.332 4.097 1.233
C 0.693 -1.257 0.256
C 0.142 3.141 1.457
C -1.620 -2.058 -1.087
C 0.779 -2.227 -0.733
Si -0.697 0.607 1.943
H -2.496 -2.389 -1.621
O -0.840 2.138 1.364

Bonds of each atom but hydrogen, with their lengths:
C2: C5 1.459, H9 1.085, O11 1.427, C21 1.503
C3: C17 1.402, C20 1.401, Si24 1.865
C5: C2 1.459, H4 1.082, O11 1.440, H16 1.082
N6: O10 1.223, O12 1.222, C18 1.470
O10: N6 1.223
O11: C2 1.427, C5 1.440
O12: N6 1.222
C17: C3 1.402, H14 1.082, C22 1.390
C18: N6 1.470, C22 1.386, C23 1.386
C20: H1 1.081, C3 1.401, C23 1.388
C21: C2 1.503, H13 1.094, H19 1.090, O26 1.407
C22: C17 1.390, C18 1.386, H25 1.078
C23: H8 1.079, C18 1.386, C20 1.388
Si24: C3 1.865, H7 1.475, H15 1.475, O26 1.643
O26: C21 1.407, Si24 1.643

Double bond: N6=O12
Aromatic bonds: C3:C17, C3:C20, C17:C22, C18:C22, C18:C23, C20:C23

SMILES: O=[N+]([O-])c1ccc([SiH2]OC[C@@H]2CO2)cc1

Atoms in the order of the SMILES: O12, N6, O10, C18, C23, C20, C3, Si24, O26, C21, C2, C5, O11, C17, C22

21
C6H12OS2
C -1.176 0.885 -0.630
C 1.432 0.698 2.561
H 0.457 -1.708 0.730
H -1.080 1.967 -0.717
H -1.051 0.048 1.395
C -0.195 -1.208 -1.310
H -2.231 0.648 -0.510
O 1.751 1.855 0.216
H 1.970 -0.150 2.143
C -0.388 0.323 0.574
H 0.306 0.673 -2.182
S -1.625 -2.295 -0.994
H -2.138 -2.255 -2.229
H 1.456 -0.531 -0.142
C 0.432 -0.865 0.042
S 0.682 1.638 1.226
H 0.659 0.372 3.256
H 0.503 -1.732 -1.960
C -0.598 0.161 -1.847
H -1.294 0.107 -2.682
H 2.127 1.367 3.060

Bonds of each atom but hydrogen, with their lengths:
C1: H4 1.090, H7 1.088, C10 1.545, C19 1.529
C2: H9 1.088, S16 1.797, H17 1.089, H21 1.086
C6: S12 1.824, C15 1.529, H18 1.088, C19 1.525
O8: S16 1.487
C10: C1 1.545, H5 1.091, C15 1.538, S16 1.816
S12: C6 1.824, H13 1.338
C15: H3 1.088, C6 1.529, C10 1.538, H14 1.093
S16: C2 1.797, O8 1.487, C10 1.816
C19: C1 1.529, C6 1.525, H11 1.092, H20 1.088

Double bond: O8=S16

SMILES: C[S@@](=O)[C@H]1CC[C@H](S)C1

Atoms in the order of the SMILES: C2, S16, O8, C10, C1, C19, C6, S12, C15

15
C6H7BrS
H -3.249 -0.229 0.282
S -3.261 1.655 1.730
H -1.481 -1.400 -0.856
C -1.217 0.314 0.422
C 0.557 -0.947 -0.800
H 3.177 -1.256 -1.437
C 2.934 -0.443 -0.770
H -2.132 2.288 2.069
H 0.773 -1.774 -1.465
H 1.537 0.674 0.306
C -0.731 -0.732 -0.450
H -0.505 1.007 0.854
Br 4.429 0.554 -0.224
C -2.522 0.453 0.706
C 1.693 -0.162 -0.364

Bonds of each atom but hydrogen, with their lengths:
S2: H8 1.338, C14 1.743
C4: C11 1.446, H12 1.083, C14 1.343
C5: H9 1.083, C11 1.352, C15 1.448
C7: H6 1.079, Br13 1.878, C15 1.336
C11: H3 1.083, C4 1.446, C5 1.352
Br13: C7 1.878
C14: H1 1.083, S2 1.743, C4 1.343
C15: C5 1.448, C7 1.336, H10 1.083

Double bonds: C4=C14, C5=C11, C7=C15

SMILES: S/C=C/C=C\C=C\Br

Atoms in the order of the SMILES: S2, C14, C4, C11, C5, C15, C7, Br13

28
C10H12BNO4
C -2.404 -0.389 2.209
H -3.366 -0.879 2.071
H -2.462 0.295 3.058
O -0.013 -1.021 2.949
B -1.232 -1.434 2.535
C 2.523 0.173 -1.033
H -2.284 -3.015 2.103
C 0.346 1.224 -0.907
H 0.493 -0.982 -3.483
O -1.413 -2.776 2.416
C 2.120 -0.575 -2.141
C -1.018 1.482 1.079
H -1.066 0.569 -2.379
N 3.018 -1.425 -2.788
O -0.483 1.688 2.149
C -0.611 2.159 -0.198
H 3.755 -1.773 -2.199
C 0.820 -0.411 -2.623
C 1.644 1.055 -0.425
H 2.583 -2.168 -3.308
H 0.039 -0.061 2.992
C -2.124 0.409 0.976
H 1.970 1.619 0.441
H -0.126 3.098 0.059
C -0.055 0.472 -2.007
H -1.483 2.342 -0.820
O -2.700 0.263 -0.079
H 3.528 0.060 -0.648

Bonds of each atom but hydrogen, with their lengths:
C1: H2 1.088, H3 1.092, B5 1.604, C22 1.495
O4: B5 1.352, H21 0.962
B5: C1 1.604, O4 1.352, O10 1.359
C6: C11 1.396, C19 1.386, H28 1.082
C8: C16 1.514, C19 1.395, C25 1.392
O10: B5 1.359, H7 0.956
C11: C6 1.396, N14 1.396, C18 1.396
C12: O15 1.214, C16 1.502, C22 1.544
N14: C11 1.396, H17 1.006, H20 1.006
O15: C12 1.214
C16: C8 1.514, C12 1.502, H24 1.088, H26 1.087
C18: H9 1.083, C11 1.396, C25 1.387
C19: C6 1.386, C8 1.395, H23 1.084
C22: C1 1.495, C12 1.544, O27 1.211
C25: C8 1.392, H13 1.082, C18 1.387
O27: C22 1.211

Double bonds: C12=O15, C22=O27
Aromatic bonds: C6:C11, C6:C19, C8:C19, C8:C25, C11:C18, C18:C25

SMILES: Nc1ccc(CC(=O)C(=O)CB(O)O)cc1

Atoms in the order of the SMILES: N14, C11, C18, C25, C8, C16, C12, O15, C22, O27, C1, B5, O10, O4, C19, C6

21
C6H13NO
H 0.632 -1.166 -1.669
H -1.438 2.893 -0.398
H 0.136 3.626 -0.701
C 0.220 1.727 0.342
H 1.691 -0.875 1.175
H -0.556 3.668 0.919
H 1.216 1.896 0.758
N -0.172 -1.254 0.310
C -1.075 -2.358 0.025
H -1.358 -2.841 0.959
C 0.147 -0.563 -0.894
C 0.360 0.884 -0.889
H 0.989 1.295 -1.673
H 1.611 -2.425 0.310
H -1.971 -1.972 -0.455
H -0.358 1.169 1.077
C 1.048 -1.723 0.944
H 0.797 -2.230 1.872
H -0.616 -3.112 -0.631
C -0.448 3.059 0.023
O -0.856 0.299 -1.400

Bonds of each atom but hydrogen, with their lengths:
C4: H7 1.093, C12 1.499, H16 1.089, C20 1.524
N8: C9 1.454, C11 1.424, C17 1.453
C9: N8 1.454, H10 1.089, H15 1.087, H19 1.100
C11: H1 1.095, N8 1.424, C12 1.463, O21 1.416
C12: C4 1.499, C11 1.463, H13 1.086, O21 1.443
C17: H5 1.089, N8 1.453, H14 1.101, H18 1.087
C20: H2 1.089, H3 1.089, C4 1.524, H6 1.089
O21: C11 1.416, C12 1.443

SMILES: CC[C@@H]1O[C@@H]1N(C)C

Atoms in the order of the SMILES: C20, C4, C12, O21, C11, N8, C9, C17

25
C10H11BO3
C 0.952 -0.872 0.272
O -4.085 -0.304 1.125
H 1.558 -1.680 2.161
H 1.938 -0.953 -0.164
C 2.234 1.303 -1.569
H 2.078 1.362 -0.500
C -1.627 -0.767 1.376
H 3.106 2.491 -3.206
H -0.713 -0.192 -2.574
C -0.106 -0.375 -0.497
C -1.385 -0.351 0.064
C -0.541 -1.233 2.126
O 3.555 0.851 -1.934
O -3.412 -1.052 3.232
C 0.734 -1.293 1.578
C 0.083 0.071 -1.887
H 1.148 0.987 -3.432
H -2.215 0.006 -0.532
H -0.679 -1.573 3.145
C 3.211 2.217 -2.163
H -2.664 -1.319 3.764
C 1.120 0.768 -2.372
H 3.723 2.931 -1.531
B -3.082 -0.712 1.950
H -4.934 -0.310 1.571

Bonds of each atom but hydrogen, with their lengths:
C1: H4 1.081, C10 1.399, C15 1.389
O2: B24 1.361, H25 0.959
C5: H6 1.082, O13 1.443, C20 1.464, C22 1.474
C7: C11 1.397, C12 1.400, B24 1.565
C10: C1 1.399, C11 1.397, C16 1.472
C11: C7 1.397, C10 1.397, H18 1.082
C12: C7 1.400, C15 1.389, H19 1.083
O13: C5 1.443, C20 1.427
O14: H21 0.956, B24 1.367
C15: C1 1.389, H3 1.081, C12 1.389
C16: H9 1.084, C10 1.472, C22 1.340
C20: C5 1.464, H8 1.083, O13 1.427, H23 1.082
C22: C5 1.474, C16 1.340, H17 1.083
B24: O2 1.361, C7 1.565, O14 1.367

Double bond: C16=C22
Aromatic bonds: C1:C10, C1:C15, C7:C11, C7:C12, C10:C11, C12:C15

SMILES: OB(O)c1cccc(/C=C\[C@@H]2CO2)c1

Atoms in the order of the SMILES: O14, B24, O2, C7, C12, C15, C1, C10, C16, C22, C5, C20, O13, C11

13
C2H7O2PS
H -2.279 -0.990 1.194
P -1.930 -1.707 0.031
H 0.728 2.127 -0.697
C 1.373 1.328 -0.343
H 1.879 0.826 -1.163
C -0.757 -0.439 -0.644
O 1.266 -0.934 0.924
O -0.317 0.869 1.568
H -0.953 -2.490 0.679
H -1.324 0.416 -1.010
H -0.191 -0.877 -1.466
H 2.099 1.717 0.367
S 0.407 0.154 0.559

Bonds of each atom but hydrogen, with their lengths:
P2: H1 1.410, C6 1.855, H9 1.410
C4: H3 1.086, H5 1.086, H12 1.087, S13 1.768
C6: P2 1.855, H10 1.089, H11 1.090, S13 1.776
O7: S13 1.433
O8: S13 1.433
S13: C4 1.768, C6 1.776, O7 1.433, O8 1.433

Double bonds: O7=S13, O8=S13

SMILES: CS(=O)(=O)CP

Atoms in the order of the SMILES: C4, S13, O8, O7, C6, P2